## Enthalpies of isomers (computed, gas phase, 298.15 K)

### C11H12O3S (±0.2 kcal/mol)

{"isomer": "CS/C(O)=C\\C(=O)COc1ccccc1", "enthalpy_above_the_lowest_of_these_kcal_per_mol": 12.8}
{"isomer": "CS/C(O)=C/C(=O)COc1ccccc1", "enthalpy_above_the_lowest_of_these_kcal_per_mol": 0.0}

### C9H9F3O (±0.6 kcal/mol)

{"isomer": "C=C[C@H]1C=C[C@H](OC(F)(F)F)C=C1", "enthalpy_above_the_lowest_of_these_kcal_per_mol": 42.6}
{"isomer": "CO[C@@H](c1ccccc1)C(F)(F)F", "enthalpy_above_the_lowest_of_these_kcal_per_mol": 17.8}
{"isomer": "C=C(CO/C=C/C#CC)C(F)(F)F", "enthalpy_above_the_lowest_of_these_kcal_per_mol": 77.8}
{"isomer": "C=C(C#CC)CO/C=C/C(F)(F)F", "enthalpy_above_the_lowest_of_these_kcal_per_mol": 76.0}
{"isomer": "FC(F)(F)CCOc1ccccc1", "enthalpy_above_the_lowest_of_these_kcal_per_mol": 11.9}
{"isomer": "CC(=O)[C@H]1C=C[C@@H](C(F)(F)F)C=C1", "enthalpy_above_the_lowest_of_these_kcal_per_mol": 23.9}
{"isomer": "C=C/C=C(\\C(=O)C(=C)C)C(F)(F)F", "enthalpy_above_the_lowest_of_these_kcal_per_mol": 45.5}
{"isomer": "Oc1cccc(CCC(F)(F)F)c1", "enthalpy_above_the_lowest_of_these_kcal_per_mol": 0.0}

### C16H24ClN5O (±0.3 kcal/mol)

{"isomer": "CC(=O)N(C)c1nncc(NC[C@@H]2CCCCC[C@H]3N[C@H]23)c1Cl", "enthalpy_above_the_lowest_of_these_kcal_per_mol": 10.5}
{"isomer": "CC(=O)N(C)c1nncc(NC[C@@H]2CCCCC[C@@H]3N[C@H]23)c1Cl", "enthalpy_above_the_lowest_of_these_kcal_per_mol": 6.0}
{"isomer": "CC(=O)N(C)c1nncc(NC[C@@H]2CCCCC[C@H]3N[C@@H]23)c1Cl", "enthalpy_above_the_lowest_of_these_kcal_per_mol": 0.0}
{"isomer": "CC(=O)N(C)c1nncc(NC[C@@H]2CCCCC[C@@H]3N[C@@H]23)c1Cl", "enthalpy_above_the_lowest_of_these_kcal_per_mol": 6.3}

### C8H14O2S (±0.2 kcal/mol)

{"isomer": "C=C(CCO)CO/C=C/SC", "enthalpy_above_the_lowest_of_these_kcal_per_mol": 0.3}
{"isomer": "C=C(CCO)CO/C=C\\SC", "enthalpy_above_the_lowest_of_these_kcal_per_mol": 0.0}

### C9H6N2O2 (±0.2 kcal/mol)

{"isomer": "N#Cc1ccc(/C=C/[N+](=O)[O-])cc1", "enthalpy_above_the_lowest_of_these_kcal_per_mol": 0.0}
{"isomer": "N#Cc1ccc(/C=C\\[N+](=O)[O-])cc1", "enthalpy_above_the_lowest_of_these_kcal_per_mol": 5.0}

### C12H12FN (±0.2 kcal/mol)

{"isomer": "FC[C@H]1C=C[C@H](c2ccncc2)C=C1", "enthalpy_above_the_lowest_of_these_kcal_per_mol": 0.2}
{"isomer": "FC[C@H]1C=C[C@@H](c2ccncc2)C=C1", "enthalpy_above_the_lowest_of_these_kcal_per_mol": 0.0}

### C8H13BrO2 (±0.2 kcal/mol)

{"isomer": "CC(C)(C)[C@@H]1C[C@H](Br)C(=O)O1", "enthalpy_above_the_lowest_of_these_kcal_per_mol": 1.1}
{"isomer": "CC(C)(C)[C@@H]1C[C@@H](Br)C(=O)O1", "enthalpy_above_the_lowest_of_these_kcal_per_mol": 0.0}

### C10H13NO2 (±0.2 kcal/mol)

{"isomer": "C=C[C@@H](C#N)C[C@H](C=C)OC(C)=O", "enthalpy_above_the_lowest_of_these_kcal_per_mol": 0.8}
{"isomer": "C=C[C@@H](C#N)C[C@@H](C=C)OC(C)=O", "enthalpy_above_the_lowest_of_these_kcal_per_mol": 0.0}